# Conformers, calculated (gas phase, atoms numbered as in the SMILES, hydrogens last, ±0.4 kJ/mol)

## Cc1cnc(S[C@](N)(CNO)C(F)(F)F)cc1[N+](=O)[O-]

| conformer | shape | energy above the lowest (kJ/mol) |
| --- | --- | --- |
| 1 | N4-C5-S6-C7 41°; C5-S6-C7-N8 -62°; S6-C7-N8-H25 52°; S6-C7-C9-N10 57°; C7-C9-N10-O11 164°; hydrogen bond N8-H···N4 2.10 Å | 0.0 |
| 2 | N4-C5-S6-C7 39°; C5-S6-C7-N8 -60°; S6-C7-N8-H25 50°; S6-C7-C9-N10 66°; C7-C9-N10-O11 -82°; hydrogen bond N8-H···N4 2.06 Å | 1.1 |
| 3 | N4-C5-S6-C7 15°; C5-S6-C7-N8 46°; S6-C7-N8-H25 -65°; S6-C7-C9-N10 -47°; C7-C9-N10-O11 -72°; hydrogen bond N8-H···N4 2.18 Å | 2.6 |
| 4 | N4-C5-S6-C7 37°; C5-S6-C7-N8 -55°; S6-C7-N8-H25 56°; S6-C7-C9-N10 82°; C7-C9-N10-O11 -167°; hydrogen bond N8-H···N4 2.16 Å | 5.1 |
| 5 | N4-C5-S6-C7 105°; C5-S6-C7-N8 67°; S6-C7-N8-H25 -169°; S6-C7-C9-N10 -168°; C7-C9-N10-O11 -57°; hydrogen bond N8-H···O11 2.08 Å | 8.3 |

## O=CCC[C@H](Br)c1ccc(C(F)(F)F)cc1

| conformer | shape | energy above the lowest (kJ/mol) |
| --- | --- | --- |
| 1 | O1-C2-C3-C4 -2°; C2-C3-C4-C5 -66°; C3-C4-C5-Br6 -62°; C4-C5-C7-C8 -117°; C9-C10-C11-F12 22° | 0.0 |
| 2 | O1-C2-C3-C4 0°; C2-C3-C4-C5 64°; C3-C4-C5-Br6 177°; C4-C5-C7-C8 -116°; C9-C10-C11-F12 24° | 1.3 |
| 3 | O1-C2-C3-C4 -1°; C2-C3-C4-C5 180°; C3-C4-C5-Br6 -65°; C4-C5-C7-C8 44°; C9-C10-C11-F12 -90° | 5.0 |
| 4 | O1-C2-C3-C4 2°; C2-C3-C4-C5 -180°; C3-C4-C5-Br6 -177°; C4-C5-C7-C8 51°; C9-C10-C11-F12 150° | 5.5 |
| 5 | O1-C2-C3-C4 -105°; C2-C3-C4-C5 67°; C3-C4-C5-Br6 -174°; C4-C5-C7-C8 -111°; C9-C10-C11-F12 -97° | 7.1 |

## ClCC1CCCC1 (chloromethylcyclopentane)

| conformer | shape | energy above the lowest (kJ/mol) |
| --- | --- | --- |
| 1 | Cl1-C2-C3-C4 180° | 0.0 |
| 2 | Cl1-C2-C3-C4 -61° | 1.6 |

## CN(C)COCC1CC1

| conformer | shape | energy above the lowest (kJ/mol) |
| --- | --- | --- |
| 1 | C1-N2-C4-O5 -64°; N2-C4-O5-C6 -179°; C4-O5-C6-C7 -178°; O5-C6-C7-C8 -152° | 0.0 |
| 2 | C1-N2-C4-O5 -67°; N2-C4-O5-C6 -69°; C4-O5-C6-C7 -180°; O5-C6-C7-C8 -84° | 0.6 |
| 3 | C1-N2-C4-O5 64°; N2-C4-O5-C6 179°; C4-O5-C6-C7 -179°; O5-C6-C7-C8 36° | 0.8 |
| 4 | C1-N2-C4-O5 66°; N2-C4-O5-C6 169°; C4-O5-C6-C7 70°; O5-C6-C7-C8 -92° | 1.4 |
| 5 | C1-N2-C4-O5 171°; N2-C4-O5-C6 -68°; C4-O5-C6-C7 -179°; O5-C6-C7-C8 81° | 1.9 |